Computed reaction enthalpies from bond strengths (isolated molecules, 298.15 K, bond dissociation enthalpies in kJ/mol, ±2 kJ/mol):

C#CCSC(=O)CS(C)(=O)=O + hydrogen ([H][H]) → dimethyl sulfone (CS(C)(=O)=O) + C#CCSC=O
Broken: C-C in C#CCSC(=O)CS(C)(=O)=O 347.5, H-H in hydrogen ([H][H]) 435.4
Formed: C-H in dimethyl sulfone (CS(C)(=O)=O) 437.7, C-H in C#CCSC=O 368.7
ΔH = 782.9 - 806.4 = -23.5 kJ/mol